## Conformers, calculated (isolated molecules, atoms numbered as in the SMILES, hydrogens last, ±0.4 kJ/mol)

### C=CC/C=C(/C)c1ccc(F)cc1

| conformer | shape | ΔE (kJ/mol) |
| --- | --- | --- |
| 1 | C1-C2-C3-C4 9°; C2-C3-C4-C5 -109°; C4-C5-C7-C8 -129° | 0.0 |
| 2 | C1-C2-C3-C4 127°; C2-C3-C4-C5 -111°; C4-C5-C7-C8 55° | 2.5 |
| 3 | C1-C2-C3-C4 -116°; C2-C3-C4-C5 -115°; C4-C5-C7-C8 -122° | 3.2 |
| 4 | C1-C2-C3-C4 10°; C2-C3-C4-C5 -113°; C4-C5-C7-C8 -82° | 4.9 |
| 5 | C1-C2-C3-C4 -115°; C2-C3-C4-C5 -109°; C4-C5-C7-C8 87° | 5.2 |

### C=CC/C=C(\C)c1ccc(F)cc1

| conformer | shape | ΔE (kJ/mol) |
| --- | --- | --- |
| 1 | C1-C2-C3-C4 7°; C2-C3-C4-C5 -87°; C4-C5-C7-C8 32° | 0.0 |
| 2 | C1-C2-C3-C4 9°; C2-C3-C4-C5 -93°; C4-C5-C7-C8 147° | 0.3 |
| 3 | C1-C2-C3-C4 -116°; C2-C3-C4-C5 -119°; C4-C5-C7-C8 -37° | 1.3 |
| 4 | C1-C2-C3-C4 123°; C2-C3-C4-C5 -117°; C4-C5-C7-C8 -37° | 3.1 |

### C=CC/C=C(/C)c1ccc(OC)cc1

| conformer | shape | ΔE (kJ/mol) |
| --- | --- | --- |
| 1 | C1-C2-C3-C4 9°; C2-C3-C4-C5 -109°; C4-C5-C7-C8 -130°; C9-C10-O11-C12 -180° | 0.0 |
| 2 | C1-C2-C3-C4 8°; C2-C3-C4-C5 -109°; C4-C5-C7-C8 50°; C9-C10-O11-C12 180° | 0.4 |
| 3 | C1-C2-C3-C4 -118°; C2-C3-C4-C5 -114°; C4-C5-C7-C8 -123°; C9-C10-O11-C12 179° | 3.1 |
| 4 | C1-C2-C3-C4 -117°; C2-C3-C4-C5 -115°; C4-C5-C7-C8 -125°; C9-C10-O11-C12 0° | 3.3 |
| 5 | C1-C2-C3-C4 -116°; C2-C3-C4-C5 -116°; C4-C5-C7-C8 -85°; C9-C10-O11-C12 -180° | 5.6 |

### C=CC/C=C(\C)c1ccc(OC)cc1

| conformer | shape | ΔE (kJ/mol) |
| --- | --- | --- |
| 1 | C1-C2-C3-C4 7°; C2-C3-C4-C5 -87°; C4-C5-C7-C8 -148°; C9-C10-O11-C12 179° | 0.0 |
| 2 | C1-C2-C3-C4 8°; C2-C3-C4-C5 -91°; C4-C5-C7-C8 150°; C9-C10-O11-C12 0° | 0.0 |
| 3 | C1-C2-C3-C4 9°; C2-C3-C4-C5 -91°; C4-C5-C7-C8 -32°; C9-C10-O11-C12 1° | 0.3 |
| 4 | C1-C2-C3-C4 116°; C2-C3-C4-C5 122°; C4-C5-C7-C8 35°; C9-C10-O11-C12 -179° | 1.3 |
| 5 | C1-C2-C3-C4 -115°; C2-C3-C4-C5 -118°; C4-C5-C7-C8 144°; C9-C10-O11-C12 180° | 1.3 |

### CC#C/C(C)=C/C=O

| conformer | shape | ΔE (kJ/mol) |
| --- | --- | --- |
| 1 | C4-C6-C7-O8 180° | 0.0 |
| 2 | C4-C6-C7-O8 -1° | 4.8 |

### CC#C/C(C)=C\OC(F)(F)F

| conformer | shape | ΔE (kJ/mol) |
| --- | --- | --- |
| 1 | C4-C6-O7-C8 -167°; C6-O7-C8-F9 -60° | 0.0 |
| 2 | C4-C6-O7-C8 -1°; C6-O7-C8-F9 -61° | 18.7 |